## Geometry and vibrations, computed (isolated molecules, Å, at the energy minimum)

### CS(=O)(=O)/C=C/C(=O)CS(C)(=O)=O, C6H10O5S2

Harmonic vibrations (cm^-1): 29, 35, 48, 83, 130, 136, 159, 180, 196, 204, 264, 286, 305, 317, 360, 372, 449, 465, 490, 507, 535, 560, 631, 719, 765, 777, 822, 844, 888, 924, 976, 981, 984, 995, 998, 1111, 1181, 1189, 1229, 1235, 1295, 1309, 1356, 1361, 1382, 1386, 1450, 1458, 1459, 1460, 1463, 1663, 1731, 3060, 3065, 3086, 3156, 3166, 3172, 3178, 3183, 3192, 3207
Zero-point energy: 440.2 kJ/mol
Entropy at 298.15 K (vibrations below 60 cm^-1 counted as 60): 507.9 J/(mol K)
Rotational constants (GHz): 1.223, 0.320, 0.287

23
CS(=O)(=O)/C=C/C(=O)CS(C)(=O)=O C6H10O5S2
H 1.20 3.03 -1.24
H 1.11 4.47 -0.19
C 0.05 0.26 1.47
H 1.33 -1.75 0.09
O 0.72 2.97 2.23
H -0.40 0.77 2.31
C -2.05 -2.49 -1.25
S -0.41 -1.86 -1.42
C 0.28 -2.00 0.22
H -2.51 -2.37 -2.23
H 1.39 0.47 -0.19
H -1.99 -3.54 -0.98
O 2.84 2.58 1.00
O -1.41 -1.54 1.81
C 0.93 0.89 0.69
O 0.34 -2.73 -2.27
H 0.18 -3.04 0.52
C -0.43 -1.12 1.22
O -0.49 -0.46 -1.73
H -0.30 3.38 -0.32
S 1.41 2.55 1.06
C 0.78 3.44 -0.32
H -2.58 -1.92 -0.50

### CS(=O)(=O)CC(=O)/C=C/C#N, C6H7NO3S

Harmonic vibrations (cm^-1): 31, 52, 76, 125, 131, 158, 189, 250, 269, 273, 350, 400, 425, 461, 500, 530, 590, 683, 736, 792, 872, 893, 933, 977, 985, 988, 1020, 1090, 1189, 1213, 1241, 1302, 1336, 1360, 1387, 1446, 1459, 1463, 1660, 1745, 2277, 3064, 3080, 3158, 3171, 3181, 3193, 3212
Zero-point energy: 334.5 kJ/mol
Entropy at 298.15 K (vibrations below 60 cm^-1 counted as 60): 453.4 J/(mol K)
Rotational constants (GHz): 2.143, 0.469, 0.428

18
CS(=O)(=O)CC(=O)/C=C/C#N C6H7NO3S
H 0.25 -1.47 -1.88
N 2.53 4.10 1.48
H 2.83 0.92 1.04
C 0.75 1.15 0.92
H -1.22 -1.54 -2.90
C 0.53 -0.31 0.71
C -0.90 -0.81 0.74
H -0.11 1.80 0.94
O -1.39 0.76 -1.27
H -1.52 -0.23 1.42
O 1.45 -1.08 0.50
C 2.28 2.99 1.29
O -3.04 -1.03 -0.72
C -0.82 -1.70 -1.90
H -0.93 -1.86 0.99
S -1.68 -0.58 -0.85
H -1.01 -2.71 -1.57
C 2.00 1.60 1.07

### CS(=O)(=O)CC(=O)/C=C\C#N, C6H7NO3S

Harmonic vibrations (cm^-1): 21, 44, 66, 121, 143, 186, 228, 256, 267, 291, 351, 398, 427, 467, 505, 534, 634, 721, 759, 770, 822, 849, 925, 978, 985, 990, 995, 1083, 1189, 1218, 1230, 1252, 1360, 1384, 1433, 1445, 1459, 1463, 1652, 1749, 2272, 3064, 3080, 3158, 3171, 3181, 3194, 3214
Zero-point energy: 334.9 kJ/mol
Entropy at 298.15 K (vibrations below 60 cm^-1 counted as 60): 449.2 J/(mol K)
Rotational constants (GHz): 2.570, 0.495, 0.465

18
CS(=O)(=O)CC(=O)/C=C\C#N C6H7NO3S
H 1.15 -3.38 1.20
C 0.88 0.95 -0.44
H 1.88 1.03 -0.03
C 0.77 -2.75 0.41
O -0.26 1.08 1.89
S -0.13 1.88 0.70
C 0.18 -3.46 -0.69
H -2.06 0.94 -0.28
N -0.26 -4.13 -1.52
C -1.70 1.95 -0.09
O -0.36 -0.82 -1.42
C 0.89 -1.42 0.50
H -2.36 2.46 0.61
C 0.40 -0.48 -0.54
H 0.83 1.43 -1.41
H -1.61 2.52 -1.01
H 1.36 -1.00 1.38
O 0.41 3.20 0.77

### CS(=O)(=O)CC(=O)/C=C\F, C5H7FO3S

Harmonic vibrations (cm^-1): 49, 54, 75, 141, 183, 199, 268, 279, 328, 345, 404, 457, 499, 520, 641, 713, 744, 792, 831, 868, 929, 959, 980, 990, 1033, 1136, 1192, 1238, 1276, 1305, 1358, 1386, 1430, 1450, 1459, 1465, 1694, 1722, 3065, 3100, 3171, 3176, 3183, 3208, 3229
Zero-point energy: 320.2 kJ/mol
Entropy at 298.15 K (vibrations below 60 cm^-1 counted as 60): 427.9 J/(mol K)
Rotational constants (GHz): 1.722, 0.965, 0.732

17
CS(=O)(=O)CC(=O)/C=C\F C5H7FO3S
C -1.79 2.07 0.03
O 1.36 0.96 1.34
H -0.73 2.32 1.77
C -0.72 1.86 0.80
C 0.61 0.29 -0.80
O 0.05 -1.98 -1.93
C 1.09 -2.16 0.45
H 1.14 -1.61 1.38
H 1.67 0.20 -1.05
F -1.95 1.57 -1.19
C 0.47 1.05 0.51
H 0.68 -3.15 0.61
S -0.05 -1.36 -0.64
H 2.06 -2.21 -0.03
H -2.64 2.67 0.34
H 0.06 0.73 -1.62
O -1.31 -1.26 0.02

### C[S@](=O)/C=C\C(=O)CCCl, C6H9ClO2S

Harmonic vibrations (cm^-1): 29, 71, 75, 92, 131, 152, 202, 204, 263, 310, 318, 344, 384, 494, 577, 653, 680, 724, 742, 798, 819, 932, 957, 976, 990, 1020, 1067, 1108, 1128, 1157, 1170, 1283, 1307, 1320, 1363, 1403, 1459, 1464, 1472, 1501, 1626, 1732, 3043, 3053, 3083, 3112, 3156, 3158, 3174, 3178, 3179
Zero-point energy: 374.6 kJ/mol
Entropy at 298.15 K (vibrations below 60 cm^-1 counted as 60): 456.3 J/(mol K)
Rotational constants (GHz): 3.355, 0.322, 0.312

19
C[S@](=O)/C=C\C(=O)CCCl C6H9ClO2S
H 1.99 -1.48 -2.14
C -0.02 -0.44 -0.54
H 0.56 0.35 2.47
H -0.59 1.53 3.20
C -1.24 0.34 -0.24
H 1.48 -2.73 -1.01
O -0.22 3.65 1.44
C 1.19 -2.16 -1.89
C -1.21 1.45 0.50
H -0.42 -0.91 -2.58
S 0.25 2.29 1.11
H -2.09 2.05 0.69
O 1.00 -0.27 0.09
H 1.16 1.85 3.23
Cl 1.03 -3.33 -3.23
C 0.35 1.39 2.67
H -0.92 -2.14 -1.45
C -0.11 -1.44 -1.67
H -2.18 0.00 -0.66

### C[S@](=O)/C=C/C(=O)CCF, C6H9FO2S

Harmonic vibrations (cm^-1): 30, 63, 77, 103, 111, 172, 177, 225, 238, 291, 333, 382, 417, 500, 553, 675, 694, 775, 780, 845, 927, 956, 979, 990, 1035, 1078, 1088, 1119, 1132, 1207, 1230, 1301, 1313, 1332, 1359, 1436, 1454, 1471, 1474, 1526, 1647, 1746, 3042, 3046, 3082, 3085, 3143, 3154, 3163, 3176, 3179
Zero-point energy: 378.7 kJ/mol
Entropy at 298.15 K (vibrations below 60 cm^-1 counted as 60): 453.0 J/(mol K)
Rotational constants (GHz): 3.299, 0.376, 0.352

19
C[S@](=O)/C=C/C(=O)CCF C6H9FO2S
C -0.30 0.05 0.47
C 0.06 0.94 -0.66
S 0.12 -1.30 2.76
H 0.26 1.70 -3.33
H 2.29 -2.26 2.42
C 0.60 -0.29 1.39
F -1.61 2.38 -3.63
H -1.31 -0.34 0.55
C -0.55 2.15 -2.76
H -1.87 1.70 -1.12
C 1.27 -2.64 2.39
H -0.22 3.11 -2.37
O -1.24 -1.80 2.48
O 1.18 1.40 -0.78
H 1.12 -3.39 3.16
H 1.02 -3.04 1.41
C -1.03 1.24 -1.66
H -1.40 0.30 -2.07
H 1.62 0.09 1.37